# Conformers, calculated (gas phase, atoms numbered as in the SMILES, hydrogens last, ±0.004 eV)

## N[C@@H]1[C@@H](/N=N/[C@@H]2CCNS2)CCN[C@@]2(O)[C@H]1COC[C@H]2C(F)(F)F

conformer: shape, energy above the lowest (eV)
1: H25-N1-C2-C3 58°; C2-C3-N4-N5 -134°; N4-N5-C6-C7 -145°; N13-C14-O15-H40 -178°; C19-C20-C21-F22 72°; hydrogen bond O15-H···O18 1.99 Å, 0.000
2: H25-N1-C2-C3 48°; C2-C3-N4-N5 40°; N4-N5-C6-C7 -146°; N13-C14-O15-H40 -169°; C19-C20-C21-F22 -169°; hydrogen bond O15-H···O18 1.96 Å, 0.094
3: H25-N1-C2-C3 60°; C2-C3-N4-N5 -63°; N4-N5-C6-C7 -132°; N13-C14-O15-H40 -54°; C19-C20-C21-F22 -167°; N13 on C14 equatorial; O15 on C14 axial; C2 on C16 equatorial; C21 on C20 axial; hydrogen bond N13-H···N4 2.06 Å, 0.132
4: H25-N1-C2-C3 61°; C2-C3-N4-N5 -71°; N4-N5-C6-C7 77°; N13-C14-O15-H40 -38°; C19-C20-C21-F22 -167°; N13 on C14 equatorial; O15 on C14 axial; C2 on C16 equatorial; C21 on C20 axial; hydrogen bond N13-H···N4 2.05 Å, 0.190
5: H25-N1-C2-C3 -58°; C2-C3-N4-N5 -140°; N4-N5-C6-C7 -135°; N13-C14-O15-H40 -179°; C19-C20-C21-F22 72°; hydrogen bond O15-H···O18 1.99 Å, 0.227

## N[C@@H]1[C@@H](/N=N/[C@H]2CCNS2)CCN[C@@]2(O)[C@H]1COC[C@H]2C(F)(F)F

1: H25-N1-C2-C3 -174°; C2-C3-N4-N5 -127°; N4-N5-C6-C7 -165°; N13-C14-O15-H40 26°; C19-C20-C21-F22 -51°; N13 on C14 equatorial; O15 on C14 axial; C2 on C16 equatorial; C21 on C20 axial, 0.000
2: H25-N1-C2-C3 -163°; C2-C3-N4-N5 -168°; N4-N5-C6-C7 127°; N13-C14-O15-H40 47°; C19-C20-C21-F22 -166°; N13 on C14 equatorial; O15 on C14 axial; C2 on C16 equatorial; C21 on C20 axial; hydrogen bond O15-H···N4 1.96 Å, 0.062
3: H25-N1-C2-C3 63°; C2-C3-N4-N5 -97°; N4-N5-C6-C7 -111°; N13-C14-O15-H40 31°; C19-C20-C21-F22 79°; N13 on C14 equatorial; O15 on C14 axial; C2 on C16 equatorial; C21 on C20 axial; hydrogen bond N9-H···O15 2.25 Å; hydrogen bond O15-H···N4 1.95 Å, 0.100
4: H25-N1-C2-C3 -68°; C2-C3-N4-N5 -96°; N4-N5-C6-C7 -110°; N13-C14-O15-H40 32°; C19-C20-C21-F22 -43°; N13 on C14 equatorial; O15 on C14 axial; C2 on C16 equatorial; C21 on C20 axial; hydrogen bond N9-H···O15 2.22 Å; hydrogen bond O15-H···N4 1.94 Å, 0.105
5: H25-N1-C2-C3 -172°; C2-C3-N4-N5 -149°; N4-N5-C6-C7 122°; N13-C14-O15-H40 26°; C19-C20-C21-F22 70°; N13 on C14 equatorial; O15 on C14 axial; C2 on C16 equatorial; C21 on C20 axial, 0.231

## N[C@@H]1[C@@H](NC(=O)Nc2conn2)CS[C@@H]1C(F)F

1: H19-N1-C2-C3 -55°; C2-C3-N4-C5 -75°; C3-N4-C5-O6 -9°; N4-C5-N7-C8 179°; C5-N7-C8-C9 1°, 0.000
2: H19-N1-C2-C3 -71°; C2-C3-N4-C5 -73°; C3-N4-C5-O6 -7°; N4-C5-N7-C8 177°; C5-N7-C8-C9 4°, 0.057
3: H19-N1-C2-C3 76°; C2-C3-N4-C5 -72°; C3-N4-C5-O6 -7°; N4-C5-N7-C8 175°; C5-N7-C8-C9 7°, 0.059
4: H19-N1-C2-C3 41°; C2-C3-N4-C5 62°; C3-N4-C5-O6 -6°; N4-C5-N7-C8 177°; C5-N7-C8-C9 7°, 0.136

## N[C@@H]1[C@@H](N[C@@H]2CNc3ccccc3C2)NC[C@@H]2CC[C@H]3SCC[C@]213

1: H25-N1-C2-C3 -25°; C2-C3-N4-C5 66°; C3-N4-C5-C6 -103°; N1 on C2 equatorial; N4 on C3 equatorial; C18 on C17 equatorial; C23 on C24 equatorial; C20 on C24 axial, 0.000
2: H25-N1-C2-C3 -49°; C2-C3-N4-C5 -99°; C3-N4-C5-C6 -82°; N1 on C2 equatorial; N4 on C3 equatorial; C18 on C17 equatorial; C23 on C24 equatorial; C20 on C24 axial, 0.013
3: H25-N1-C2-C3 54°; C2-C3-N4-C5 -176°; C3-N4-C5-C6 170°; N1 on C2 axial; N4 on C3 axial; C18 on C17 axial; C23 on C24 axial; C20 on C24 equatorial, 0.037
4: H25-N1-C2-C3 92°; C2-C3-N4-C5 -167°; C3-N4-C5-C6 35°; N1 on C2 equatorial; N4 on C3 equatorial; C18 on C17 equatorial; C23 on C24 equatorial; C20 on C24 axial; hydrogen bond N4-H···N1 2.22 Å, 0.056

## N[C@@H]1[C@@H](N[C@H]2CNc3ccccc3C2)NC[C@@H]2CC[C@@H]3SCC[C@]231

1: H25-N1-C2-C3 -177°; C2-C3-N4-C5 -145°; C3-N4-C5-C6 173°; N1 on C2 equatorial; N4 on C3 equatorial; C18 on C17 equatorial; C23 on C24 axial; C20 on C24 equatorial, 0.000
2: H25-N1-C2-C3 161°; C2-C3-N4-C5 45°; C3-N4-C5-C6 82°; N1 on C2 equatorial; N4 on C3 equatorial; C18 on C17 equatorial; C23 on C24 axial; C20 on C24 equatorial, 0.018
3: H25-N1-C2-C3 161°; C2-C3-N4-C5 43°; C3-N4-C5-C6 78°; N1 on C2 equatorial; N4 on C3 equatorial; C18 on C17 equatorial; C23 on C24 axial; C20 on C24 equatorial, 0.018
4: H25-N1-C2-C3 163°; C2-C3-N4-C5 -179°; C3-N4-C5-C6 58°; N1 on C2 equatorial; N4 on C3 equatorial; C18 on C17 equatorial; C23 on C24 axial; C20 on C24 equatorial, 0.050
5: H25-N1-C2-C3 61°; C2-C3-N4-C5 63°; C3-N4-C5-C6 109°; N1 on C2 equatorial; N4 on C3 equatorial; C18 on C17 equatorial; C23 on C24 axial; C20 on C24 equatorial, 0.096

## N[C@@H]1[C@@H](N[C@H]2CNc3ccccc3C2)NC[C@H]2CC[C@@H]3SCC[C@]231

1: H25-N1-C2-C3 59°; C2-C3-N4-C5 -159°; C3-N4-C5-C6 88°; N1 on C2 equatorial; N4 on C3 equatorial; C18 on C17 axial; C23 on C24 axial; C20 on C24 equatorial, 0.000
2: H25-N1-C2-C3 59°; C2-C3-N4-C5 -160°; C3-N4-C5-C6 86°; N1 on C2 equatorial; N4 on C3 equatorial; C18 on C17 axial; C23 on C24 axial; C20 on C24 equatorial, 0.061
3: H25-N1-C2-C3 49°; C2-C3-N4-C5 41°; C3-N4-C5-C6 74°; N1 on C2 equatorial; N4 on C3 equatorial; C18 on C17 axial; C23 on C24 axial; C20 on C24 equatorial, 0.075
4: H25-N1-C2-C3 -166°; C2-C3-N4-C5 -162°; C3-N4-C5-C6 84°, 0.116